# Computed electron affinities of radicals (isolated molecules, 298.15 K, ±0.6 kcal/mol)

radical                           anion                              electron affinity (kcal/mol)
CSCC(=O)Nc1cccc(C[NH])c1          CSCC(=O)Nc1cccc(C[NH-])c1          28.5
[NH]CN1CCC(CO)(Cc2ccccc2)C(Cl)C1  [NH-]CN1CCC(CO)(Cc2ccccc2)C(Cl)C1  32.7
CS[CH]C(=O)Nc1cccc(CN)c1          CS[CH-]C(=O)Nc1cccc(CN)c1          50.1
[CH2]C(=O)Nc1ccccc1NC(C)=O        [CH2-]C(=O)Nc1ccccc1NC(C)=O        57.1
NCN1CCC(C[O])(Cc2ccccc2)C(Cl)C1   NCN1CCC(C[O-])(Cc2ccccc2)C(Cl)C1   58.8
[NH]c1cccc(F)c1C=C[N+](=O)[O-]    [NH-]c1cccc(F)c1C=C[N+](=O)[O-]    63.8
CSCC(=O)[N]c1cccc(CN)c1           CSCC(=O)[N-]c1cccc(CN)c1           67.9
CC(=O)[N]c1ccccc1NC(C)=O          CC(=O)[N-]c1ccccc1NC(C)=O          68.0